# Isomers of C12H26FN3O3S, computed (gas phase, 298.15 K, ±0.3 kcal/mol)

| isomer | enthalpy above the lowest of these (kcal/mol) |
| --- | --- |
| CN(C)[C@H]1CC[C@@H](CCO)C[C@H](N[C@H](F)S(N)(=O)=O)C1 | 0.0 |
| CN(C)[C@H]1CC[C@H](CCO)C[C@@H](N[C@@H](F)S(N)(=O)=O)C1 | 1.1 |
| CN(C)[C@H]1CC[C@H](CCO)C[C@@H](N[C@H](F)S(N)(=O)=O)C1 | 2.6 |
| CN(C)[C@H]1CC[C@H](CCO)C[C@H](N[C@@H](F)S(N)(=O)=O)C1 | 2.7 |